# Reaction enthalpies from bond strengths, calculated (gas phase, 298.15 K, bond dissociation enthalpies in kcal/mol, ±0.5 kcal/mol)

CCC(O)C(=O)OCC(=O)O + N -> NC(=O)O + CCC(O)C(=O)OC: ΔH -6.7 kcal/mol
  broken: C-C in CCC(O)C(=O)OCC(=O)O 90.0, N-H in N 107.2
  formed: C-N in NC(=O)O 104.0, C-H in CCC(O)C(=O)OC 99.9